**Computed isomers (gas phase, 298.15 K)**

C6H7ClO4 (±0.5 kcal/mol):

| isomer | relative enthalpy (kcal/mol) |
| --- | --- |
| O=C(O)C(=O)/C=C/[C@@H](O)CCl | 27.3 |
| O=C(O)[C@H]1COC(=O)[C@@H]1CCl | 0.0 |

C7H7FN4O (±0.6 kcal/mol):

| isomer | relative enthalpy (kcal/mol) |
| --- | --- |
| CC(C)(C#N)Oc1cc(F)nnn1 | 41.0 |
| NC(=O)[C@@]1(F)CCc2ncnnc21 | 0.0 |

C15H22N4O3 (±0.3 kcal/mol):

| isomer | relative enthalpy (kcal/mol) |
| --- | --- |
| CCOc1cncc(/C=C\N(C)[C@@H]2CC[C@@H](C(N)=O)OC2)n1 | 6.3 |
| CCOc1cncc(/C=C\N(C)[C@@H]2CC[C@H](C(N)=O)OC2)n1 | 5.1 |
| CCOc1cncc(/C=C/N(C)[C@@H]2CC[C@@H](C(N)=O)OC2)n1 | 0.1 |
| CCOc1cncc(/C=C/N(C)[C@@H]2CC[C@H](C(N)=O)OC2)n1 | 0.0 |

C7H14BNO3S (±0.6 kcal/mol):

| isomer | relative enthalpy (kcal/mol) |
| --- | --- |
| OB(O)[C@@H]1NCS[C@H]2CCOC[C@H]21 | 24.0 |
| CC(=O)[C@@H]1CCN(B(O)O)CCS1 | 0.0 |

C13H18O2 (±0.2 kcal/mol):

| isomer | relative enthalpy (kcal/mol) |
| --- | --- |
| COC[C@@H]1CC[C@@H](Oc2ccccc2)C1 | 0.2 |
| COC[C@@H]1CC[C@H](Oc2ccccc2)C1 | 0.0 |

C12H11NO2 (±0.7 kcal/mol):

| isomer | relative enthalpy (kcal/mol) |
| --- | --- |
| C#CCC(=O)O/N=C/Cc1ccccc1 | 58.7 |
| C#CC/C=N\OC(=O)Cc1ccccc1 | 58.5 |
| C#CCCC(=O)O/N=C/c1ccccc1 | 53.9 |
| CC#CCC(=O)O/N=C/c1ccccc1 | 52.9 |
| O=N[C@@H](Cc1ccco1)c1ccccc1 | 49.3 |
| C#C/C=N\C(=O)Cc1ccc(OC)cc1 | 45.4 |
| N#Cc1ccc([C@@H](C=O)C[C@@H]2CO2)cc1 | 22.1 |
| N#Cc1ccc(C(CC=O)CC=O)cc1 | 0.0 |

C12H14O3 (±0.2 kcal/mol):

| isomer | relative enthalpy (kcal/mol) |
| --- | --- |
| COC(=O)[C@@H]1C[C@@H]1c1ccc(OC)cc1 | 1.9 |
| COC(=O)[C@@H]1C[C@H]1c1ccc(OC)cc1 | 0.0 |

C7H6O (±0.4 kcal/mol):

| isomer | relative enthalpy (kcal/mol) |
| --- | --- |
| C#CCC#CCC=O | 38.7 |
| C#CCC#CC(C)=O | 33.5 |
| CC#Cc1ccco1 | 0.0 |